# Bond strengths of CC(=O)CC(O)C=CC(=O)C1CO1 (calculated, gas phase, 298.15 K, ±0.6 kcal/mol)

bond,radicals formed,bond dissociation enthalpy (kcal/mol)
C-H,CC(=O)CC(O)C=[C]C(=O)C1CO1 + hydrogen atom ([H]),112.7
C-H,CC(=O)CC(O)[C]=CC(=O)C1CO1 + hydrogen atom ([H]),111.9
O-H,CC(=O)CC([O])C=CC(=O)C1CO1 + hydrogen atom ([H]),109.7
C-H,CC(=O)CC(O)C=CC(=O)C1[CH]O1 + hydrogen atom ([H]),103.9
C-C,[CH]=CC(O)CC(C)=O + O=[C]C1CO1,99.7
C-C,CC(=O)C[CH]O + [CH]=CC(=O)C1CO1,99.4
C-H,CC(=O)CC(O)C=CC(=O)[C]1CO1 + hydrogen atom ([H]),98.7
C-H,[CH2]C(=O)CC(O)C=CC(=O)C1CO1 + hydrogen atom ([H]),97.6
C-H,CC(=O)[CH]C(O)C=CC(=O)C1CO1 + hydrogen atom ([H]),95.0
C-C,CC(=O)CC(O)C=C[C]=O + [CH]1CO1,88.9
C-C,acetyl radical (C[C]=O) + [CH2]C(O)C=CC(=O)C1CO1,87.3
C-C,methyl radical ([CH3]) + O=[C]CC(O)C=CC(=O)C1CO1,86.3
C-O,CC(=O)C[CH]C=CC(=O)C1CO1 + hydroxyl radical ([OH]),83.8
C-H,CC(=O)C[C](O)C=CC(=O)C1CO1 + hydrogen atom ([H]),69.7
C-C,[CH2]C(C)=O + O=C(C=C[CH]O)C1CO1,55.6